Calculated vibrations (isolated molecules, harmonic)

[N-]=[N+]=NCc1ccc([N+](=O)[O-])cc1, C7H6N4O2

Vibrational wavenumbers, cm⁻¹: 12, 35, 53, 90, 154, 226, 237, 326, 350, 404, 418, 517, 529, 574, 633, 640, 684, 715, 766, 815, 852, 868, 880, 927, 985, 997, 998, 1036, 1122, 1133, 1197, 1225, 1234, 1283, 1335, 1348, 1371, 1387, 1448, 1505, 1535, 1589, 1652, 1657, 2172, 3049, 3135, 3188, 3192, 3236, 3236
Zero-point energy: 84.3 kcal/mol
Entropy at 298.15 K (vibrations below 60 cm^-1 counted as 60): 440.9 J/(mol K)
Rotational constants (GHz): 1.975, 0.403, 0.386

C#CCNC(=O)NC, C5H8N2O

Vibrational wavenumbers, cm⁻¹: 36, 67, 112, 150, 222, 228, 299, 332, 395, 480, 539, 598, 643, 670, 725, 776, 908, 938, 1043, 1075, 1154, 1181, 1196, 1262, 1301, 1384, 1460, 1473, 1492, 1504, 1530, 1568, 1774, 2175, 3043, 3075, 3123, 3132, 3161, 3464, 3608, 3635
Zero-point energy: 81.4 kcal/mol
Entropy at 298.15 K (vibrations below 60 cm^-1 counted as 60): 394.9 J/(mol K)
Rotational constants (GHz): 5.001, 1.013, 1.000

C#CCNC(=O)NCBr, C5H7BrN2O

Vibrational wavenumbers, cm⁻¹: 32, 64, 81, 113, 165, 242, 283, 303, 315, 461, 494, 536, 560, 607, 632, 647, 680, 770, 904, 963, 998, 1028, 1135, 1193, 1229, 1258, 1290, 1326, 1397, 1484, 1505, 1509, 1553, 1777, 2187, 3049, 3110, 3132, 3213, 3464, 3579, 3645
Zero-point energy: 75.6 kcal/mol
Entropy at 298.15 K (vibrations below 60 cm^-1 counted as 60): 427.2 J/(mol K)
Rotational constants (GHz): 1.422, 0.624, 0.460

C#CCNC(=O)NCC(C)C, C8H14N2O

Vibrational wavenumbers, cm⁻¹: 25, 46, 65, 74, 113, 144, 214, 227, 251, 278, 307, 315, 321, 379, 413, 439, 483, 518, 598, 642, 676, 735, 775, 835, 889, 933, 960, 966, 981, 1002, 1037, 1091, 1157, 1180, 1197, 1205, 1240, 1267, 1306, 1343, 1378, 1386, 1402, 1412, 1425, 1477, 1495, 1500, 1504, 1511, 1512, 1520, 1563, 1759, 2184, 3021, 3027, 3038, 3041, 3055, 3094, 3101, 3109, 3110, 3115, 3118, 3463, 3618, 3633
Zero-point energy: 134.7 kcal/mol
Entropy at 298.15 K (vibrations below 60 cm^-1 counted as 60): 475.3 J/(mol K)
Rotational constants (GHz): 3.015, 0.412, 0.392

C#CCNC(=O)NCC1CC1, C8H12N2O

Vibrational wavenumbers, cm⁻¹: 24, 45, 57, 81, 96, 213, 228, 253, 300, 330, 339, 376, 468, 509, 543, 614, 643, 670, 712, 774, 783, 809, 848, 885, 937, 950, 960, 1024, 1052, 1065, 1076, 1084, 1135, 1187, 1192, 1205, 1230, 1244, 1296, 1318, 1372, 1383, 1435, 1473, 1476, 1483, 1517, 1522, 1564, 1765, 2175, 3057, 3074, 3119, 3132, 3144, 3148, 3154, 3232, 3248, 3464, 3607, 3625
Zero-point energy: 121.1 kcal/mol
Entropy at 298.15 K (vibrations below 60 cm^-1 counted as 60): 453.4 J/(mol K)
Rotational constants (GHz): 3.425, 0.456, 0.443

C#CCNC(=O)NCC=O, C6H8N2O2

Vibrational wavenumbers, cm⁻¹: 33, 37, 75, 118, 144, 176, 228, 247, 296, 314, 392, 426, 523, 563, 645, 678, 694, 733, 778, 801, 926, 974, 1004, 1067, 1102, 1124, 1213, 1240, 1254, 1266, 1354, 1396, 1412, 1483, 1508, 1514, 1562, 1754, 1783, 2186, 2973, 3025, 3042, 3051, 3108, 3464, 3589, 3631
Zero-point energy: 87.1 kcal/mol
Entropy at 298.15 K (vibrations below 60 cm^-1 counted as 60): 435.8 J/(mol K)
Rotational constants (GHz): 3.444, 0.527, 0.462